Calculated bond lengths and angles of O=C(O)/C=C\CB(O)O (gas phase, atoms numbered as in the SMILES, hydrogens last):

bond: length (Å)
O1=C2: 1.216
C2-O3: 1.344
C2-C4: 1.465
C4=C5: 1.343
C5-C6: 1.492
C6-B7: 1.592
B7-O8: 1.362
B7-O9: 1.354
O3-H10: 0.966
C4-H11: 1.080
C5-H12: 1.084
C6-H13: 1.090
C6-H14: 1.088
O8-H15: 0.960
O9-H16: 0.968

angle: value (degrees)
O1-C2-O3: 121.2
O1-C2-C4: 127.0
O3-C2-C4: 111.8
C2-C4-C5: 124.0
C4-C5-C6: 128.3
C5-C6-B7: 111.1
C6-B7-O8: 118.5
C6-B7-O9: 121.8
O8-B7-O9: 119.7